**Electron affinities of radicals, calculated (isolated molecules, 298.15 K, ±1.8 kJ/mol)**

radical: anion; electron affinity (kJ/mol)
- C[N]C1COCN1: C[N-]C1COCN1; 123.9
- CNC1COC[N]1: CNC1COC[N-]1; 126.1